Conformers (calculated, gas phase, atoms numbered as in the SMILES, hydrogens last, from a machine-learned potential, ±0.4 kJ/mol):

NC[C@H](O)/C=C\CC(=O)O

conformer: shape, ΔE (kJ/mol)
- 1: H11-N1-C2-C3 52°; N1-C2-C3-O4 -59°; C2-C3-O4-H16 177°; C2-C3-C5-C6 -140°; C5-C6-C7-C8 -74°; hydrogen bond O4-H···O9 2.04 Å, 0.00
- 2: H11-N1-C2-C3 -80°; N1-C2-C3-O4 -53°; C2-C3-O4-H16 37°; C2-C3-C5-C6 -101°; C5-C6-C7-C8 -149°; hydrogen bond O4-H···N1 2.15 Å, 4.37
- 3: H11-N1-C2-C3 -81°; N1-C2-C3-O4 -52°; C2-C3-O4-H16 37°; C2-C3-C5-C6 -104°; C5-C6-C7-C8 121°; hydrogen bond O4-H···N1 2.14 Å, 4.66
- 4: H11-N1-C2-C3 82°; N1-C2-C3-O4 60°; C2-C3-O4-H16 -41°; C2-C3-C5-C6 -73°; C5-C6-C7-C8 102°; hydrogen bond O4-H···N1 2.24 Å, 5.30
- 5: H11-N1-C2-C3 60°; N1-C2-C3-O4 -63°; C2-C3-O4-H16 177°; C2-C3-C5-C6 -149°; C5-C6-C7-C8 -98°, 5.68

NC/C=C/[C@H](O)C(=O)O

- 1: H10-N1-C2-C3 175°; N1-C2-C3-C4 -8°; C3-C4-C5-O6 3°; C4-C5-O6-H17 -115°; C4-C5-C7-O8 117°; hydrogen bond O6-H···O8 2.06 Å, 0.00
- 2: H10-N1-C2-C3 -59°; N1-C2-C3-C4 0°; C3-C4-C5-O6 -123°; C4-C5-O6-H17 -118°; C4-C5-C7-O8 115°; hydrogen bond O6-H···O8 2.05 Å, 2.78
- 3: H10-N1-C2-C3 -175°; N1-C2-C3-C4 -125°; C3-C4-C5-O6 -124°; C4-C5-O6-H17 -118°; C4-C5-C7-O8 115°; hydrogen bond O6-H···O8 2.05 Å, 2.86
- 4: H10-N1-C2-C3 53°; N1-C2-C3-C4 -117°; C3-C4-C5-O6 -123°; C4-C5-O6-H17 -117°; C4-C5-C7-O8 114°; hydrogen bond O6-H···O8 2.05 Å, 3.46
- 5: H10-N1-C2-C3 -52°; N1-C2-C3-C4 118°; C3-C4-C5-O6 -122°; C4-C5-O6-H17 -121°; C4-C5-C7-O8 118°; hydrogen bond O6-H···O8 2.05 Å, 3.97

NC/C=C\[C@H](O)C(=O)O

- 1: H10-N1-C2-C3 -66°; N1-C2-C3-C4 -72°; C3-C4-C5-O6 -140°; C4-C5-O6-H17 -118°; C4-C5-C7-O8 114°; hydrogen bond O6-H···O8 1.97 Å; hydrogen bond O9-H···N1 1.76 Å, 0.00
- 2: H10-N1-C2-C3 -173°; N1-C2-C3-C4 6°; C3-C4-C5-O6 -161°; C4-C5-O6-H17 -112°; C4-C5-C7-O8 108°; hydrogen bond O6-H···O8 1.99 Å; hydrogen bond O9-H···N1 1.74 Å, 8.56
- 3: H10-N1-C2-C3 -58°; N1-C2-C3-C4 -49°; C3-C4-C5-O6 -9°; C4-C5-O6-H17 47°; C4-C5-C7-O8 -59°; hydrogen bond O6-H···N1 1.74 Å; hydrogen bond O9-H···O6 1.85 Å, 11.67
- 4: H10-N1-C2-C3 175°; N1-C2-C3-C4 137°; C3-C4-C5-O6 -146°; C4-C5-O6-H17 -111°; C4-C5-C7-O8 110°; hydrogen bond O6-H···O8 2.08 Å, 24.25
- 5: H10-N1-C2-C3 56°; N1-C2-C3-C4 -102°; C3-C4-C5-O6 -140°; C4-C5-O6-H17 -116°; C4-C5-C7-O8 114°; hydrogen bond O6-H···O8 2.06 Å, 24.37

NC/C=C/[C@H](O)CC(=O)O

- 1: H11-N1-C2-C3 -69°; N1-C2-C3-C4 -6°; C3-C4-C5-O6 1°; C4-C5-O6-H18 176°; C4-C5-C7-C8 -177°; hydrogen bond O6-H···O9 2.09 Å, 0.00
- 2: H11-N1-C2-C3 54°; N1-C2-C3-C4 -116°; C3-C4-C5-O6 -124°; C4-C5-O6-H18 179°; C4-C5-C7-C8 180°; hydrogen bond O6-H···O9 2.08 Å, 1.52
- 3: H11-N1-C2-C3 62°; N1-C2-C3-C4 118°; C3-C4-C5-O6 -127°; C4-C5-O6-H18 179°; C4-C5-C7-C8 180°; hydrogen bond O6-H···O9 2.07 Å, 2.49
- 4: H11-N1-C2-C3 -65°; N1-C2-C3-C4 -117°; C3-C4-C5-O6 0°; C4-C5-O6-H18 -72°; C4-C5-C7-C8 66°; hydrogen bond O6-H···O9 2.02 Å, 2.82
- 5: H11-N1-C2-C3 -178°; N1-C2-C3-C4 4°; C3-C4-C5-O6 128°; C4-C5-O6-H18 171°; C4-C5-C7-C8 180°; hydrogen bond O6-H···O9 2.10 Å, 5.09